# Conformers, computed (isolated molecules, atoms numbered as in the SMILES, hydrogens last, machine-learned potential, ±0.4 kJ/mol)

## Cl[C@H]1CC[C@@]2(Cl)CCCC[C@H]12

conformer: shape | relative energy (kJ/mol)
- 1: C4 on C5 equatorial; Cl6 on C5 axial; C2 on C11 equatorial | 0.00
- 2: differs in other angles | 25.32

## C=C[C@@H]1CC[C@H](Cc2ccccc2)CC1

- 1: C1-C2-C3-C4 -118°; C5-C6-C7-C8 173°; C6-C7-C8-C9 -74°; C2 on C3 equatorial; C7 on C6 axial | 0.00
- 2: C1-C2-C3-C4 2°; C5-C6-C7-C8 173°; C6-C7-C8-C9 -73°; C2 on C3 equatorial; C7 on C6 axial | 1.23
- 3: C1-C2-C3-C4 3°; C5-C6-C7-C8 -65°; C6-C7-C8-C9 -91°; C2 on C3 equatorial; C7 on C6 axial | 15.84
- 4: C1-C2-C3-C4 -116°; C5-C6-C7-C8 66°; C6-C7-C8-C9 75° | 19.05

## C[C@](c1ccc(O)c(/C=N/O)c1)(c1nnno1)C(F)(F)F

- 1: C1-C2-C3-C4 17°; C5-C6-O7-H27 180°; C6-C8-C9-N10 0°; C9-N10-O11-H29 180°; C1-C2-C13-N14 25°; hydrogen bond O7-H···N10 1.81 Å | 0.00
- 2: C1-C2-C3-C4 18°; C5-C6-O7-H27 -179°; C6-C8-C9-N10 -1°; C9-N10-O11-H29 180°; C1-C2-C13-N14 -136°; hydrogen bond O7-H···N10 1.81 Å | 0.36
- 3: C1-C2-C3-C4 -68°; C5-C6-O7-H27 -179°; C6-C8-C9-N10 0°; C9-N10-O11-H29 180°; C1-C2-C13-N14 6°; hydrogen bond O7-H···N10 1.81 Å | 1.62
- 4: C1-C2-C3-C4 -68°; C5-C6-O7-H27 -179°; C6-C8-C9-N10 0°; C9-N10-O11-H29 179°; C1-C2-C13-N14 163°; hydrogen bond O7-H···N10 1.81 Å | 8.76

## C#Cc1cccc(C(=O)NCC(C)C)c1

- 1: C6-C7-C8-O9 -24°; C7-C8-N10-C11 -176°; C8-N10-C11-C12 78°; N10-C11-C12-C13 -175° | 0.00
- 2: C6-C7-C8-O9 24°; C7-C8-N10-C11 178°; C8-N10-C11-C12 -100°; N10-C11-C12-C13 -177° | 0.87
- 3: C6-C7-C8-O9 -155°; C7-C8-N10-C11 176°; C8-N10-C11-C12 -78°; N10-C11-C12-C13 175° | 1.34
- 4: C6-C7-C8-O9 -25°; C7-C8-N10-C11 -179°; C8-N10-C11-C12 -104°; N10-C11-C12-C13 63° | 1.43
- 5: C6-C7-C8-O9 -22°; C7-C8-N10-C11 -178°; C8-N10-C11-C12 100°; N10-C11-C12-C13 -62° | 1.62

## CC(=O)N[N@]1C[C@H]1CC(=O)O

- 1: C1-C2-N4-N5 166°; C2-N4-N5-C6 141°; C6-C7-C8-C9 167°; C7-C8-C9-O10 155°; C8-C9-O11-H21 1°; hydrogen bond O11-H···O3 1.73 Å | 0.00
- 2: C1-C2-N4-N5 -163°; C2-N4-N5-C6 -75°; C6-C7-C8-C9 145°; C7-C8-C9-O10 4°; C8-C9-O11-H21 180° | 1.71
- 3: C1-C2-N4-N5 25°; C2-N4-N5-C6 -100°; C6-C7-C8-C9 147°; C7-C8-C9-O10 7°; C8-C9-O11-H21 -180° | 6.04
- 4: C1-C2-N4-N5 -162°; C2-N4-N5-C6 -75°; C6-C7-C8-C9 142°; C7-C8-C9-O10 -165°; C8-C9-O11-H21 179° | 9.68

## CC(=O)N[N@]1C[C@@H]1CC(=O)O

- 1: C1-C2-N4-N5 -20°; C2-N4-N5-C6 -165°; C6-C7-C8-C9 -145°; C7-C8-C9-O10 -9°; C8-C9-O11-H21 180° | 0.00
- 2: C1-C2-N4-N5 -164°; C2-N4-N5-C6 -73°; C6-C7-C8-C9 -156°; C7-C8-C9-O10 -116°; C8-C9-O11-H21 -179° | 1.04
- 3: C1-C2-N4-N5 24°; C2-N4-N5-C6 -95°; C6-C7-C8-C9 -147°; C7-C8-C9-O10 35°; C8-C9-O11-H21 -177°; hydrogen bond N4-H···O10 2.19 Å | 2.41
- 4: C1-C2-N4-N5 159°; C2-N4-N5-C6 146°; C6-C7-C8-C9 -173°; C7-C8-C9-O10 -30°; C8-C9-O11-H21 179° | 3.79
- 5: C1-C2-N4-N5 -23°; C2-N4-N5-C6 176°; C6-C7-C8-C9 90°; C7-C8-C9-O10 -1°; C8-C9-O11-H21 -180° | 6.31